One bond to hydrogen stretched or pressed: computed positions (Å) and forces (kcal/mol/Å, ±0.2); atoms in the order of the SMILES, hydrogens last

| molecule | bond | relaxed length (Å) | length (Å) | force on H, away from its neighbour (kcal/mol/Å) | energy above the relaxed shape (kcal/mol) |
| --- | --- | --- | --- | --- | --- |
| CC#CC(C)=N | C1–H8 | 1.089 | 1.414 | -103.3 | 22.9 |

CC#CC(C)=N:

{"atoms": ["C", "C", "C", "C", "C", "N", "H", "H", "H", "H", "H", "H", "H"],
 "positions": [[0.59, -1.599, 2.166], [0.208, -0.675, 1.107], [-0.116, 0.098, 0.235], [-0.497, 1.009, -0.816], [0.019, 0.703, -2.189], [-1.236, 2.036, -0.623], [0.252, -2.607, 1.932], [1.996, -1.629, 2.315], [0.151, -1.301, 3.116], [-0.317, -0.284, -2.503], [1.108, 0.691, -2.183], [-0.338, 1.456, -2.885], [-1.496, 2.094, 0.36]],
 "forces": [[82.0, 1.5, 5.3], [6.8, -3.0, 3.9], [-0.2, 0.0, 0.1], [-0.2, 0.1, -0.2], [-0.1, 0.2, 0.5], [0.2, -0.4, 0.0], [7.1, -0.7, 0.1], [-102.8, 1.8, -10.5], [7.1, 0.5, 1.1], [0.0, -0.3, -0.2], [0.4, -0.1, -0.1], [-0.1, 0.2, -0.2], [-0.2, 0.2, 0.2]]}